**Computed bonds broken and formed (gas phase, 298.15 K, bond dissociation enthalpies in kJ/mol, ±3 kJ/mol)**

C#CCC(=O)c1cccc(CO)c1 + ClCl -> C#CCC(=O)c1cccc(CO)c1Cl + Cl
Broken: C-H in C#CCC(=O)c1cccc(CO)c1 470.5, Cl-Cl in ClCl 242.0
Formed: C-Cl in C#CCC(=O)c1cccc(CO)c1Cl 389.2, H-Cl in Cl 431.1
ΔH = 712.5 - 820.3 = -107.8 kJ/mol

C#CCC(=O)c1cccc(OC(C)=O)c1 + N -> C#CN + CC(=O)Oc1cccc(C(C)=O)c1
Broken: C-C in C#CCC(=O)c1cccc(OC(C)=O)c1 493.0, N-H in N 448.6
Formed: C-N in C#CN 505.5, C-H in CC(=O)Oc1cccc(C(C)=O)c1 404.0
ΔH = 941.6 - 909.5 = 32.1 kJ/mol